Bonds broken and formed, calculated (isolated molecules, 298.15 K, bond dissociation enthalpies in kJ/mol, ±2 kJ/mol)

C#CCCC(O)[Si](C)(C)C + hydrogen peroxide (OO) -> hydroxymethylacetylene (C#CCO) + C[Si](C)(C)C(O)CO; broken C-C in C#CCCC(O)[Si](C)(C)C 319.3, O-O in hydrogen peroxide (OO) 209.5; formed C-O in hydroxymethylacetylene (C#CCO) 337.1, C-O in C[Si](C)(C)C(O)CO 389.6; ΔH 528.8 - 726.7 = -197.9 kJ/mol